Geometry (calculated, isolated molecules, Å, at the energy minimum)

C#Cc1ncc(C(=O)OC)cn1, C8H6N2O2

Rotational constants (GHz): 3.615, 0.458, 0.407

18
C#Cc1ncc(C(=O)OC)cn1
H -3.7209 -0.8181 1.7187
O -2.3736 0.1353 0.4592
H -4.0401 -1.0092 -0.0133
C -1.4641 -0.8422 0.3692
C 4.7816 1.3701 -1.0701
N 2.1786 -0.7969 -0.3881
C 2.3415 0.5277 -0.5141
C -0.1136 -0.3176 0.0554
N 1.3994 1.4697 -0.3799
C 0.1746 1.0341 -0.0956
C 0.9464 -1.2046 -0.1021
H -4.3148 0.5739 0.7693
H 0.7847 -2.2685 0.0076
O -1.7118 -2.0117 0.5220
C 3.6676 0.9849 -0.8206
C -3.7017 -0.3189 0.7540
H 5.7636 1.7092 -1.2885
H -0.5972 1.7825 0.0170

CCc1nc2c([C@@H](O)c3nc(CNO)ns3)n[nH]c2nc1NO, C11H14N8O3S

Rotational constants (GHz): 0.347, 0.183, 0.132

37
CCc1nc2c([C@@H](O)c3nc(CNO)ns3)n[nH]c2nc1NO
H -4.5419 -0.8761 -1.2216
N -1.4042 3.2531 -0.0421
H 1.5929 2.9420 -1.0544
H 0.0056 4.6745 0.2574
C -0.7862 1.2183 -0.7789
O 0.9412 4.4496 0.1803
N -2.5089 2.5039 -0.2830
N 2.4591 -1.6133 1.6297
C 3.2857 -0.5854 2.2485
C -0.1661 -3.1947 -0.8126
N -2.9970 0.2646 -1.0615
H 4.2552 -0.6305 1.7478
H 3.4285 -0.8154 3.3005
O 1.1647 -1.5542 2.2654
C 1.0121 3.0807 -0.1394
H 0.3338 -4.1050 -1.1387
C 2.7114 0.7921 2.0986
H -1.1519 -3.4740 -0.4361
C -0.9013 -0.9042 -1.5365
H -0.7903 -2.6141 -2.8081
H -2.7844 -2.7740 -1.6278
N 2.1800 1.1375 0.8868
H 1.1172 -2.4030 2.7100
N 2.7034 1.6671 3.0757
N -0.1371 0.1063 -1.1981
C -0.2498 -2.1863 -1.9614
C -2.1791 1.2725 -0.7244
H -3.4206 2.8903 -0.1250
C -2.3428 -0.8076 -1.4675
S 1.9937 3.0466 2.5091
C -0.3606 2.4998 -0.3346
H 2.2477 -1.2844 0.6903
H 0.3888 -2.7720 0.0232
C 1.7268 2.3568 0.9683
H 0.7530 -1.9369 -2.3018
O -4.4737 -1.7627 -1.6188
N -3.1048 -1.8621 -1.9191

CC(C)[C@@H]1CCC[C@H](N)N1, C8H18N2

Rotational constants (GHz): 2.186, 0.854, 0.715

28
CC(C)[C@@H]1CCC[C@H](N)N1
H -1.2701 -1.5512 2.8813
H 3.3074 1.1543 -1.7908
N -1.2084 -2.2298 2.1314
C 2.2531 0.8785 -1.7957
H 0.8436 -1.4567 1.0858
H 1.6478 1.1934 1.5984
H -2.3025 0.1689 1.4349
H -2.8486 0.9397 -0.8664
H -3.2334 -1.0790 0.5968
H -0.5096 1.3384 -1.6858
C -1.1501 -1.5274 0.8614
H -2.1277 -0.5113 -1.5392
H 2.4709 -0.4344 -0.1348
H 1.4748 2.4099 0.3310
C -2.2825 -0.5422 0.6043
C -0.6905 0.8626 -0.7213
H -0.6567 1.6371 0.0475
H 0.3628 -0.9109 -1.2505
N 0.1076 -0.8017 0.8469
H 3.0662 1.7638 0.7071
H -2.0356 -2.8102 2.1755
H 2.1097 0.1038 -2.5497
C 2.0107 1.5056 0.6215
C 1.8205 0.4029 -0.4141
C 0.3977 -0.1652 -0.4357
C -2.0636 0.1992 -0.7095
H 1.6867 1.7586 -2.1020
H -1.1802 -2.2967 0.0718

COC/C=C(\C)c1ccc(N)cc1, C11H15NO

Rotational constants (GHz): 1.982, 0.344, 0.311

28
COC/C=C(\C)c1ccc(N)cc1
H -0.5317 1.4651 2.4337
C 1.0581 -0.4533 -1.0698
C -1.1589 -1.1210 0.7766
H -0.6696 -1.9404 0.2621
C -1.0958 1.2769 1.5184
H 4.7119 0.0728 -2.4847
O -3.3694 -2.0303 0.4312
H 3.6024 2.1044 0.2693
C 2.2672 -0.2786 -1.7232
H -1.0110 2.1689 0.8981
H -4.3574 -0.2460 0.0667
H -2.3268 -2.2925 2.1206
C 0.7360 0.2719 0.0829
C 2.8930 1.3795 -0.1093
H 2.4801 -0.8422 -2.6228
H 0.3400 -1.1515 -1.4775
H 5.1452 1.2252 -1.3712
C -3.8311 -1.0451 -0.4663
C 1.6763 1.2016 0.5350
C 3.2080 0.6373 -1.2466
C -0.5521 0.0776 0.7899
H -2.9407 -0.6525 1.9065
H -4.5218 -1.5333 -1.1479
H -3.0118 -0.6016 -1.0375
C -2.4709 -1.4951 1.3918
N 4.4001 0.8591 -1.9397
H 1.4677 1.7935 1.4155
H -2.1371 1.1497 1.7982